Bond lengths and angles (computed, gas phase, atoms numbered as in the SMILES, hydrogens last)

**C/N=C\C(C)=O**

{"bond": "C1-N2", "length_angstrom": 1.454}
{"bond": "N2=C3", "length_angstrom": 1.270}
{"bond": "C3-C4", "length_angstrom": 1.508}
{"bond": "C4-C5", "length_angstrom": 1.505}
{"bond": "C4=O6", "length_angstrom": 1.212}

{"angle": "C1-N2-C3", "value_degrees": 121.2}
{"angle": "N2-C3-C4", "value_degrees": 128.3}
{"angle": "C3-C4-C5", "value_degrees": 115.0}
{"angle": "C3-C4-O6", "value_degrees": 122.2}
{"angle": "C5-C4-O6", "value_degrees": 122.7}

**CC(=O)OC1=C[C@@H](C2CCC2)C1**

{"bond": "C1-C2", "length_angstrom": 1.498}
{"bond": "C2=O3", "length_angstrom": 1.198}
{"bond": "C2-O4", "length_angstrom": 1.364}
{"bond": "O4-C5", "length_angstrom": 1.369}
{"bond": "C5=C6", "length_angstrom": 1.339}
{"bond": "C6-C7", "length_angstrom": 1.522}
{"bond": "C7-C8", "length_angstrom": 1.506}
{"bond": "C8-C9", "length_angstrom": 1.547}
{"bond": "C9-C10", "length_angstrom": 1.545}
{"bond": "C10-C11", "length_angstrom": 1.545}
{"bond": "C7-C12", "length_angstrom": 1.569}
{"bond": "C12-C5", "length_angstrom": 1.496}
{"bond": "C11-C8", "length_angstrom": 1.546}

{"angle": "C1-C2-O3", "value_degrees": 126.4}
{"angle": "C1-C2-O4", "value_degrees": 110.0}
{"angle": "O3-C2-O4", "value_degrees": 123.6}
{"angle": "C2-O4-C5", "value_degrees": 118.6}
{"angle": "O4-C5-C6", "value_degrees": 138.1}
{"angle": "O4-C5-C12", "value_degrees": 124.8}
{"angle": "C6-C5-C12", "value_degrees": 97.1}
{"angle": "C5-C6-C7", "value_degrees": 91.7}
{"angle": "C6-C7-C8", "value_degrees": 116.6}
{"angle": "C6-C7-C12", "value_degrees": 87.0}
{"angle": "C8-C7-C12", "value_degrees": 115.4}
{"angle": "C7-C8-C9", "value_degrees": 119.0}
{"angle": "C7-C8-C11", "value_degrees": 118.8}
{"angle": "C9-C8-C11", "value_degrees": 88.0}

**C[Si](C)(C)CC#CO**

{"bond": "C1-Si2", "length_angstrom": 1.864}
{"bond": "Si2-C3", "length_angstrom": 1.868}
{"bond": "Si2-C4", "length_angstrom": 1.864}
{"bond": "Si2-C5", "length_angstrom": 1.890}
{"bond": "C5-C6", "length_angstrom": 1.459}
{"bond": "C6#C7", "length_angstrom": 1.204}
{"bond": "C7-O8", "length_angstrom": 1.320}

{"angle": "C1-Si2-C3", "value_degrees": 110.5}
{"angle": "C1-Si2-C4", "value_degrees": 110.4}
{"angle": "C1-Si2-C5", "value_degrees": 108.6}
{"angle": "C3-Si2-C4", "value_degrees": 110.5}
{"angle": "C3-Si2-C5", "value_degrees": 108.2}
{"angle": "C4-Si2-C5", "value_degrees": 108.6}
{"angle": "Si2-C5-C6", "value_degrees": 111.0}
{"angle": "C5-C6-C7", "value_degrees": 176.9}
{"angle": "C6-C7-O8", "value_degrees": 177.2}